Computed conformers (gas phase, atoms numbered as in the SMILES, hydrogens last, machine-learned potential, ±0.004 eV)

**CCOc1cccc(NC#N)c1NC(=O)Nc1cnnc(CN)c1**

conformer: shape | relative energy (eV)
1: C1-C2-O3-C4 177°; C2-O3-C4-C5 4°; C7-C8-N9-C10 5°; C8-C12-N13-C14 -109°; C12-N13-C14-O15 -157° | 0.000
2: C1-C2-O3-C4 -69°; C2-O3-C4-C5 -24°; C7-C8-N9-C10 3°; C8-C12-N13-C14 -47°; C12-N13-C14-O15 11°; hydrogen bond N9-H···O15 1.75 Å | 0.007
3: C1-C2-O3-C4 77°; C2-O3-C4-C5 6°; C7-C8-N9-C10 6°; C8-C12-N13-C14 -54°; C12-N13-C14-O15 12°; hydrogen bond N9-H···O15 1.81 Å | 0.055
4: C1-C2-O3-C4 -80°; C2-O3-C4-C5 -2°; C7-C8-N9-C10 3°; C8-C12-N13-C14 -104°; C12-N13-C14-O15 -160° | 0.063
5: C1-C2-O3-C4 -177°; C2-O3-C4-C5 -72°; C7-C8-N9-C10 -5°; C8-C12-N13-C14 54°; C12-N13-C14-O15 -12°; hydrogen bond N9-H···O15 1.81 Å | 0.072

**CCOc1cccc(NS(=O)(=O)c2nnn[nH]2)c1**

1: C1-C2-O3-C4 78°; C2-O3-C4-C5 -176°; C7-C8-N9-S10 74°; C8-N9-S10-O11 -54°; N9-S10-C13-N14 52° | 0.000
2: C1-C2-O3-C4 180°; C2-O3-C4-C5 -1°; C7-C8-N9-S10 110°; C8-N9-S10-O11 56°; N9-S10-C13-N14 -58° | 0.000
3: C1-C2-O3-C4 179°; C2-O3-C4-C5 1°; C7-C8-N9-S10 109°; C8-N9-S10-O11 53°; N9-S10-C13-N14 -55° | 0.001
4: C1-C2-O3-C4 -179°; C2-O3-C4-C5 -1°; C7-C8-N9-S10 72°; C8-N9-S10-O11 -54°; N9-S10-C13-N14 56° | 0.001
5: C1-C2-O3-C4 -79°; C2-O3-C4-C5 -4°; C7-C8-N9-S10 -73°; C8-N9-S10-O11 52°; N9-S10-C13-N14 -55° | 0.054

**CCOc1cccc(Nc2ccnnn2)c1**

1: C1-C2-O3-C4 179°; C2-O3-C4-C5 0°; C7-C8-N9-C10 -144°; C8-N9-C10-C11 6° | 0.000
2: C1-C2-O3-C4 -177°; C2-O3-C4-C5 -3°; C7-C8-N9-C10 -45°; C8-N9-C10-C11 -2° | 0.006
3: C1-C2-O3-C4 178°; C2-O3-C4-C5 -179°; C7-C8-N9-C10 136°; C8-N9-C10-C11 -4° | 0.007
4: C1-C2-O3-C4 179°; C2-O3-C4-C5 -180°; C7-C8-N9-C10 -44°; C8-N9-C10-C11 -4° | 0.007

**CCOc1cccc(O)c1Cl**

1: C1-C2-O3-C4 179°; C2-O3-C4-C5 0°; C7-C8-O9-H20 180° | 0.000
2: C1-C2-O3-C4 77°; C2-O3-C4-C5 6°; C7-C8-O9-H20 180° | 0.052
3: C1-C2-O3-C4 -176°; C2-O3-C4-C5 -95°; C7-C8-O9-H20 -179° | 0.105

**CCOc1cccc(OC(=O)c2ccc(N)c(C)c2)c1**

1: C1-C2-O3-C4 -179°; C2-O3-C4-C5 179°; C7-C8-O9-C10 -125°; C8-O9-C10-O11 2°; O9-C10-C12-C13 2° | 0.000
2: C1-C2-O3-C4 -178°; C2-O3-C4-C5 179°; C7-C8-O9-C10 -124°; C8-O9-C10-O11 0°; O9-C10-C12-C13 1° | 0.001
3: C1-C2-O3-C4 -180°; C2-O3-C4-C5 180°; C7-C8-O9-C10 -102°; C8-O9-C10-O11 0°; O9-C10-C12-C13 -178° | 0.011
4: C1-C2-O3-C4 178°; C2-O3-C4-C5 2°; C7-C8-O9-C10 -85°; C8-O9-C10-O11 0°; O9-C10-C12-C13 -1° | 0.021
5: C1-C2-O3-C4 -73°; C2-O3-C4-C5 172°; C7-C8-O9-C10 -128°; C8-O9-C10-O11 0°; O9-C10-C12-C13 179° | 0.033

**CCOc1cccc(OC(=O)c2nnsn2)c1**

1: C1-C2-O3-C4 178°; C2-O3-C4-C5 -178°; C7-C8-O9-C10 126°; C8-O9-C10-O11 1°; O9-C10-C12-N13 2° | 0.000
2: C1-C2-O3-C4 -180°; C2-O3-C4-C5 -180°; C7-C8-O9-C10 -67°; C8-O9-C10-O11 -1°; O9-C10-C12-N13 3° | 0.010
3: C1-C2-O3-C4 -179°; C2-O3-C4-C5 -2°; C7-C8-O9-C10 75°; C8-O9-C10-O11 1°; O9-C10-C12-N13 179° | 0.013
4: C1-C2-O3-C4 179°; C2-O3-C4-C5 2°; C7-C8-O9-C10 -70°; C8-O9-C10-O11 0°; O9-C10-C12-N13 0° | 0.014
5: C1-C2-O3-C4 180°; C2-O3-C4-C5 1°; C7-C8-O9-C10 -114°; C8-O9-C10-O11 1°; O9-C10-C12-N13 -2° | 0.016